Relaxed molecules, computed positions (Å). Atoms in the order of the SMILES, hydrogens last

**CC(=O)OC[C@@H](C)C(=O)OO**

atom,x (Å),y (Å),z (Å)
C1,-2.499,2.166,0.998
C2,-1.050,1.837,1.182
O3,-0.329,2.270,2.040
O4,-0.625,0.978,0.231
C5,0.752,0.601,0.336
C6,1.019,-0.406,-0.763
C7,2.481,-0.847,-0.739
C8,0.138,-1.608,-0.548
O9,0.041,-2.251,0.468
O10,-0.538,-1.921,-1.666
O11,-1.340,-3.096,-1.454
H12,-3.079,1.252,0.897
H13,-2.623,2.740,0.082
H14,-2.847,2.746,1.845
H15,1.386,1.478,0.216
H16,0.937,0.166,1.317
H17,0.769,0.033,-1.728
H18,2.683,-1.562,-1.533
H19,3.131,0.015,-0.881
H20,2.722,-1.312,0.215
H21,-1.129,-3.278,-0.514

Bonds of each atom but hydrogen, with their lengths:
C1: C2 1.497, H12 1.087, H13 1.088, H14 1.084
C2: C1 1.497, O3 1.201, O4 1.350
O3: C2 1.201
O4: C2 1.350, C5 1.432
C5: O4 1.432, C6 1.514, H15 1.089, H16 1.089
C6: C5 1.514, C7 1.527, C8 1.506, H17 1.089
C7: C6 1.527, H18 1.087, H19 1.089, H20 1.088
C8: C6 1.506, O9 1.206, O10 1.343
O9: C8 1.206
O10: C8 1.343, O11 1.438
O11: O10 1.438, H21 0.980

Angles: C1–C2–O3 126°, C1–C2–O4 111°, O3–C2–O4 123°, C2–O4–C5 115°, O4–C5–C6 107°, C5–C6–C7 110°, C5–C6–C8 109°, C7–C6–C8 109°, C6–C8–O9 126°, C6–C8–O10 111°, O9–C8–O10 122°, C8–O10–O11 110°

C6 [C@@H]: H17, C7, C8 clockwise seen from C5

**N=C(F)C[C@@H]1CO1**

atom,x (Å),y (Å),z (Å)
N1,2.293,0.802,-0.981
C2,1.116,0.861,-0.560
F3,0.149,1.557,-1.210
C4,0.584,0.192,0.661
C5,-0.383,-0.906,0.307
C6,-1.811,-0.639,0.168
O7,-1.291,-1.278,1.340
H8,2.403,1.337,-1.838
H9,0.063,0.928,1.274
H10,1.425,-0.207,1.221
H11,0.038,-1.745,-0.235
H12,-2.171,0.371,0.321
H13,-2.416,-1.273,-0.466

Bonds of each atom but hydrogen, with their lengths:
N1: C2 1.251, H8 1.016
C2: N1 1.251, F3 1.357, C4 1.490
F3: C2 1.357
C4: C2 1.490, C5 1.505, H9 1.090, H10 1.086
C5: C4 1.505, C6 1.459, O7 1.425, H11 1.084
C6: C5 1.459, O7 1.433, H12 1.083, H13 1.082
O7: C5 1.425, C6 1.433

Angles: N1–C2–F3 122°, N1–C2–C4 126°, F3–C2–C4 112°, C2–C4–C5 111°, C4–C5–C6 121°, C4–C5–O7 115°, C6–C5–O7 60°, C5–C6–O7 59°, C5–O7–C6 61°

**COC(C=O)(CB(O)O)OC**

atom,x (Å),y (Å),z (Å)
C1,1.729,0.547,-0.838
O2,0.315,0.648,-0.927
C3,-0.381,-0.326,-0.206
C4,-1.857,0.069,-0.285
O5,-2.253,1.206,-0.218
C6,0.012,-0.420,1.262
B7,0.171,0.952,2.046
O8,-0.331,2.148,1.658
O9,0.882,0.890,3.210
O10,-0.222,-1.611,-0.756
C11,-0.470,-1.666,-2.154
H12,2.091,0.862,0.141
H13,2.064,-0.473,-1.035
H14,2.127,1.215,-1.594
H15,-2.554,-0.785,-0.338
H16,0.943,-0.986,1.328
H17,-0.728,-1.041,1.776
H18,-0.844,2.113,0.841
H19,0.913,1.748,3.640
H20,-0.533,-2.719,-2.412
H21,-1.409,-1.174,-2.419
H22,0.333,-1.194,-2.718

Bonds of each atom but hydrogen, with their lengths:
C1: O2 1.420, H12 1.090, H13 1.092, H14 1.085
O2: C1 1.420, C3 1.397
C3: O2 1.397, C4 1.530, C6 1.523, O10 1.407
C4: C3 1.530, O5 1.206, H15 1.104
O5: C4 1.206
C6: C3 1.523, B7 1.588, H16 1.092, H17 1.094
B7: C6 1.588, O8 1.354, O9 1.365
O8: B7 1.354, H18 0.965
O9: B7 1.365, H19 0.960
O10: C3 1.407, C11 1.421
C11: O10 1.421, H20 1.086, H21 1.093, H22 1.089

Angles: C1–O2–C3 114°, O2–C3–C4 106°, O2–C3–C6 114°, O2–C3–O10 112°, C4–C3–C6 108°, C4–C3–O10 109°, C6–C3–O10 107°, C3–C4–O5 124°, C3–C6–B7 117°, C6–B7–O8 126°, C6–B7–O9 116°, O8–B7–O9 119°, C3–O10–C11 114°

**C=CO[C@@H](/C=C\S(C)(=O)=O)c1ccc(C)cc1**

atom,x (Å),y (Å),z (Å)
C1,-1.995,-1.309,-1.923
C2,-2.316,-0.019,-1.834
O3,-1.602,0.983,-1.255
C4,-0.322,0.628,-0.736
C5,0.374,1.941,-0.529
C6,1.563,2.319,-0.998
S7,2.609,1.347,-2.032
C8,1.876,1.522,-3.630
O9,3.884,1.998,-2.049
O10,2.513,-0.038,-1.665
C11,-0.411,-0.107,0.584
C12,0.641,-0.928,0.985
C13,0.587,-1.579,2.211
C14,-0.507,-1.426,3.061
C15,-0.551,-2.112,4.397
C16,-1.553,-0.602,2.648
C17,-1.507,0.056,1.424
H18,-2.678,-1.966,-2.437
H19,-1.104,-1.735,-1.491
H20,-3.234,0.376,-2.248
H21,0.208,0.011,-1.459
H22,-0.177,2.640,0.091
H23,1.986,3.289,-0.777
H24,2.498,0.943,-4.310
H25,1.880,2.573,-3.907
H26,0.864,1.125,-3.603
H27,1.498,-1.052,0.335
H28,1.406,-2.222,2.508
H29,0.012,-3.043,4.378
H30,-0.115,-1.479,5.171
H31,-1.575,-2.336,4.691
H32,-2.419,-0.478,3.287
H33,-2.334,0.680,1.110

Bonds of each atom but hydrogen, with their lengths:
C1: C2 1.332, H18 1.078, H19 1.078
C2: C1 1.332, O3 1.360, H20 1.082
O3: C2 1.360, C4 1.426
C4: O3 1.426, C5 1.500, C11 1.513, H21 1.088
C5: C4 1.500, C6 1.333, H22 1.085
C6: C5 1.333, S7 1.763, H23 1.081
S7: C6 1.763, C8 1.767, O9 1.432, O10 1.436
C8: S7 1.767, H24 1.088, H25 1.087, H26 1.087
O9: S7 1.432
O10: S7 1.436
C11: C4 1.513, C12 1.393, C17 1.390
C12: C11 1.393, C13 1.389, H27 1.083
C13: C12 1.389, C14 1.394, H28 1.083
C14: C13 1.394, C15 1.502, C16 1.394
C15: C14 1.502, H29 1.088, H30 1.091, H31 1.089
C16: C14 1.394, C17 1.390, H32 1.083
C17: C11 1.390, C16 1.390, H33 1.083

Angles: C1–C2–O3 128°, C2–O3–C4 116°, O3–C4–C5 104°, O3–C4–C11 113°, C5–C4–C11 109°, C4–C5–C6 128°, C5–C6–S7 125°, C6–S7–C8 103°, C6–S7–O9 107°, C6–S7–O10 110°, C8–S7–O9 108°, C8–S7–O10 107°, O9–S7–O10 120°, C4–C11–C12 120°, C4–C11–C17 121°, C12–C11–C17 119°, C11–C12–C13 120°, C12–C13–C14 121°, C13–C14–C15 121°, C13–C14–C16 118°, C15–C14–C16 121°, C14–C16–C17 121°, C11–C17–C16 120°

C4 [C@@H]: H21, C5, C11 clockwise seen from O3
C5=C6 Z: C4 and S7 on the same side